# Conformers, computed (gas phase, atoms numbered as in the SMILES, hydrogens last, machine-learned potential, ±0.1 kcal/mol)

## O/N=C\[C@H]1CC[C@H]2CCCO[C@H]2CC[C@H]1CCc1ccccc1

conformer	shape	relative energy (kcal/mol)
1	H24-O1-N2-C3 -177°; N2-C3-C4-C5 136°; C14-C15-C16-C17 -172°; C15-C16-C17-C18 50°; C16-C17-C18-C19 62°; C6 on C7 axial; C13 on C12 equatorial	0.00
2	H24-O1-N2-C3 -177°; N2-C3-C4-C5 147°; C14-C15-C16-C17 -66°; C15-C16-C17-C18 -55°; C16-C17-C18-C19 -71°; C6 on C7 axial; C13 on C12 equatorial	0.67
3	H24-O1-N2-C3 177°; N2-C3-C4-C5 73°; C14-C15-C16-C17 -56°; C15-C16-C17-C18 -174°; C16-C17-C18-C19 -96°; C6 on C7 axial; C13 on C12 equatorial	1.65
4	H24-O1-N2-C3 179°; N2-C3-C4-C5 84°; C14-C15-C16-C17 -179°; C15-C16-C17-C18 175°; C16-C17-C18-C19 89°; C6 on C7 equatorial; C13 on C12 axial	2.54
5	H24-O1-N2-C3 -179°; N2-C3-C4-C5 124°; C14-C15-C16-C17 -73°; C15-C16-C17-C18 175°; C16-C17-C18-C19 -95°; C6 on C7 equatorial; C13 on C12 axial	3.41

## O/N=C/[C@H]1CC[C@@H]2CCN[C@@H]2CNC1

conformer	shape	relative energy (kcal/mol)
1	H15-O1-N2-C3 180°; N2-C3-C4-C5 120°	0.00
2	H15-O1-N2-C3 -180°; N2-C3-C4-C5 -122°	0.36
3	H15-O1-N2-C3 -179°; N2-C3-C4-C5 -4°	0.39
4	H15-O1-N2-C3 -180°; N2-C3-C4-C5 -122°	0.94
5	H15-O1-N2-C3 179°; N2-C3-C4-C5 124°	1.20

## O/N=C\[C@H]1CC[C@H]2CCN[C@H]2CNC1

conformer	shape	relative energy (kcal/mol)
1	H15-O1-N2-C3 -178°; N2-C3-C4-C5 150°	0.00
2	H15-O1-N2-C3 -178°; N2-C3-C4-C5 156°	1.51
3	H15-O1-N2-C3 179°; N2-C3-C4-C5 81°	1.98
4	H15-O1-N2-C3 -180°; N2-C3-C4-C5 -66°	2.53
5	H15-O1-N2-C3 -178°; N2-C3-C4-C5 158°	2.64

## O/N=C/[C@H]1CC[C@H]2CNc3[nH]nnc3C[C@H]21

conformer	shape	relative energy (kcal/mol)
1	H17-O1-N2-C3 180°; N2-C3-C4-C5 3°	0.00
2	H17-O1-N2-C3 -180°; N2-C3-C4-C5 125°	0.11
3	H17-O1-N2-C3 178°; N2-C3-C4-C5 -89°	0.67
4	H17-O1-N2-C3 179°; N2-C3-C4-C5 1°	1.08

## O/N=C/[C@H]1CC[C@@H]2CNc3[nH]nnc3C[C@H]21

conformer	shape	relative energy (kcal/mol)
1	H17-O1-N2-C3 -179°; N2-C3-C4-C5 -9°	0.00
2	H17-O1-N2-C3 -179°; N2-C3-C4-C5 127°	0.49
3	H17-O1-N2-C3 178°; N2-C3-C4-C5 -99°	1.71

## O/N=C/[C@H]1CC[C@@H]2CNc3[nH]nnc3C[C@@H]21

conformer	shape	relative energy (kcal/mol)
1	H17-O1-N2-C3 -179°; N2-C3-C4-C5 123°	0.00
2	H17-O1-N2-C3 -179°; N2-C3-C4-C5 -3°	0.58
3	H17-O1-N2-C3 177°; N2-C3-C4-C5 -116°	0.61
4	H17-O1-N2-C3 -180°; N2-C3-C4-C5 3°	0.81
5	H17-O1-N2-C3 179°; N2-C3-C4-C5 -123°	0.93